Conformers (calculated, isolated molecules, atoms numbered as in the SMILES, hydrogens last, machine-learned potential, ±0.4 kJ/mol)

COc1nc2cccnc2[nH]1

conformer: shape, energy above the lowest (kJ/mol)
1: C1-O2-C3-N4 0°, 0.00
2: C1-O2-C3-N4 180°, 25.78

COc1nc2ncc3cc([Si](C)(C)C)ccc3c2nc1C

1: C1-O2-C3-N4 0°; C9-C10-Si11-C12 119°, 0.00
2: C1-O2-C3-N4 0°; C9-C10-Si11-C12 32°, 1.41
3: C1-O2-C3-N4 0°; C9-C10-Si11-C12 64°, 1.54

COc1nc2nnc(C=O)c(N(C(C)=O)C(C)(C)C)c2o1

1: C1-O2-C3-N4 0°; N7-C8-C9-O10 173°; C8-C11-N12-C13 80°; C11-N12-C13-C14 -1°; C11-N12-C16-C17 122°, 0.00
2: C1-O2-C3-N4 0°; N7-C8-C9-O10 -180°; C8-C11-N12-C13 -100°; C11-N12-C13-C14 11°; C11-N12-C16-C17 -15°, 1.03
3: C1-O2-C3-N4 -1°; N7-C8-C9-O10 -167°; C8-C11-N12-C13 73°; C11-N12-C13-C14 -179°; C11-N12-C16-C17 129°, 11.97
4: C1-O2-C3-N4 180°; N7-C8-C9-O10 176°; C8-C11-N12-C13 80°; C11-N12-C13-C14 -2°; C11-N12-C16-C17 -116°, 15.31
5: C1-O2-C3-N4 1°; N7-C8-C9-O10 3°; C8-C11-N12-C13 -92°; C11-N12-C13-C14 7°; C11-N12-C16-C17 109°, 19.25